# Conformers (calculated, isolated molecules, atoms numbered as in the SMILES, hydrogens last, ±0.4 kJ/mol)

## C=C(C)C[C@H](O)C(N)=O

| conformer | shape | relative energy (kJ/mol) |
| --- | --- | --- |
| 1 | C1-C2-C4-C5 -115°; C2-C4-C5-O6 -159°; C4-C5-O6-H18 -129°; C4-C5-C7-N8 -57°; C5-C7-N8-H19 17°; hydrogen bond O6-H···O9 1.94 Å | 0.00 |
| 2 | C1-C2-C4-C5 17°; C2-C4-C5-O6 -160°; C4-C5-O6-H18 -130°; C4-C5-C7-N8 -55°; C5-C7-N8-H19 179°; hydrogen bond O6-H···O9 1.94 Å | 3.87 |
| 3 | C1-C2-C4-C5 64°; C2-C4-C5-O6 -174°; C4-C5-O6-H18 -112°; C4-C5-C7-N8 -73°; C5-C7-N8-H19 7°; hydrogen bond O6-H···O9 1.97 Å | 4.07 |
| 4 | C1-C2-C4-C5 124°; C2-C4-C5-O6 78°; C4-C5-O6-H18 -134°; C4-C5-C7-N8 -55°; C5-C7-N8-H19 172°; hydrogen bond O6-H···O9 1.97 Å | 5.99 |
| 5 | C1-C2-C4-C5 -107°; C2-C4-C5-O6 -68°; C4-C5-O6-H18 -114°; C4-C5-C7-N8 -68°; C5-C7-N8-H19 -9°; hydrogen bond O6-H···O9 1.96 Å | 6.67 |

## C=C(C)C[C@H](O)CC

| conformer | shape | relative energy (kJ/mol) |
| --- | --- | --- |
| 1 | C1-C2-C4-C5 101°; C2-C4-C5-O6 -60°; C4-C5-O6-H17 43°; C4-C5-C7-C8 -178° | 0.00 |
| 2 | C1-C2-C4-C5 102°; C2-C4-C5-O6 -59°; C4-C5-O6-H17 41°; C4-C5-C7-C8 -67° | 2.12 |
| 3 | C1-C2-C4-C5 -16°; C2-C4-C5-O6 -63°; C4-C5-O6-H17 49°; C4-C5-C7-C8 -178° | 4.65 |
| 4 | C1-C2-C4-C5 -85°; C2-C4-C5-O6 63°; C4-C5-O6-H17 -53°; C4-C5-C7-C8 -172° | 7.69 |
| 5 | C1-C2-C4-C5 -13°; C2-C4-C5-O6 -65°; C4-C5-O6-H17 47°; C4-C5-C7-C8 60° | 8.01 |

## C=C(C)C[C@H](O)CC(=O)O

| conformer | shape | relative energy (kJ/mol) |
| --- | --- | --- |
| 1 | C1-C2-C4-C5 -110°; C2-C4-C5-O6 -73°; C4-C5-O6-H19 179°; C4-C5-C7-C8 179°; C5-C7-C8-O9 -13°; hydrogen bond O6-H···O9 2.04 Å | 0.00 |
| 2 | C1-C2-C4-C5 -16°; C2-C4-C5-O6 -63°; C4-C5-O6-H19 48°; C4-C5-C7-C8 -71°; C5-C7-C8-O9 -7° | 5.30 |
| 3 | C1-C2-C4-C5 -77°; C2-C4-C5-O6 70°; C4-C5-O6-H19 177°; C4-C5-C7-C8 -178°; C5-C7-C8-O9 -14°; hydrogen bond O6-H···O9 2.06 Å | 5.33 |
| 4 | C1-C2-C4-C5 -107°; C2-C4-C5-O6 180°; C4-C5-O6-H19 57°; C4-C5-C7-C8 -82°; C5-C7-C8-O9 -30° | 7.58 |
| 5 | C1-C2-C4-C5 -114°; C2-C4-C5-O6 -172°; C4-C5-O6-H19 -73°; C4-C5-C7-C8 54°; C5-C7-C8-O9 -129° | 7.97 |

## C=C(C)C[C@H](O)CCO

| conformer | shape | relative energy (kJ/mol) |
| --- | --- | --- |
| 1 | C1-C2-C4-C5 -17°; C2-C4-C5-O6 -62°; C4-C5-O6-H18 51°; C4-C5-C7-C8 180°; C5-C7-C8-O9 -74°; hydrogen bond O9-H···O6 1.98 Å | 0.00 |
| 2 | C1-C2-C4-C5 100°; C2-C4-C5-O6 -61°; C4-C5-O6-H18 42°; C4-C5-C7-C8 167°; C5-C7-C8-O9 49° | 0.72 |
| 3 | C1-C2-C4-C5 -14°; C2-C4-C5-O6 -63°; C4-C5-O6-H18 46°; C4-C5-C7-C8 63°; C5-C7-C8-O9 69°; hydrogen bond O9-H···O6 1.96 Å | 4.05 |
| 4 | C1-C2-C4-C5 113°; C2-C4-C5-O6 74°; C4-C5-O6-H18 -168°; C4-C5-C7-C8 -167°; C5-C7-C8-O9 -62°; hydrogen bond O6-H···O9 1.96 Å | 4.73 |
| 5 | C1-C2-C4-C5 -96°; C2-C4-C5-O6 -62°; C4-C5-O6-H18 -165°; C4-C5-C7-C8 -169°; C5-C7-C8-O9 -62°; hydrogen bond O6-H···O9 1.95 Å | 5.19 |